Heats of reaction (computed, gas phase, 298.15 K, ±3 kJ/mol)

reaction: type; reaction enthalpy (kJ/mol); Gibbs energy of reaction (kJ/mol); log10 K
- CC(=O)OCC=NCCN + C (methane) ⇌ CC=NCCN + COC(C)=O (methyl acetate): exchange of groups with methane; 10; 0; 0.1
- CC(=O)OCC=NCCN + ClCl (chlorine) ⇌ NCCN=CCOC(=O)CCl + Cl (hydrogen chloride): chlorination of a saturated carbon; -93; -88; 15.5
- CC(=O)OCC=NCCO + ClCl (chlorine) ⇌ CC(=O)OCC=NC(Cl)CO + Cl (hydrogen chloride): chlorination of a saturated carbon; -125; -124; 21.8
- CC(=O)OCC=NCCO + C (methane) ⇌ CC=NCCO + COC(C)=O (methyl acetate): exchange of groups with methane; 19; 4; -0.7
- CC(=O)OCC=NCCc1ccccc1 + ClCl (chlorine) ⇌ O=C(CCl)OCC=NCCc1ccccc1 + Cl (hydrogen chloride): chlorination of a saturated carbon; -95; -91; 15.9
- CC(=O)OCC=NCCc1ccccc1 + O (water) ⇌ CC(=O)O (acetic acid) + OCC=NCCc1ccccc1: hydrolysis of the C(=O)-O bond; 4; -5; 0.9
- CC(=O)OCC=NCCl + ClCl (chlorine) ⇌ O=C(CCl)OCC=NCCl + Cl (hydrogen chloride): chlorination of a saturated carbon; -96; -92; 16.2
- CC(=O)OCC=NCCl + [H][H] (hydrogen) ⇌ CC(=O)OCCNCCl: hydrogenation of the C=N bond; -107; -71; 12.4
- CC(=O)OCC=NCN + C (methane) ⇌ C=NCN + CCOC(C)=O (ethyl acetate): exchange of groups with methane; 23; 14; -2.5
- CC(=O)OCC=NCN + C (methane) ⇌ CC=NCN + COC(C)=O (methyl acetate): exchange of groups with methane; 10; 0; -0.0
- CC(=O)OCC=NCOC(C)=O + O (water) ⇌ CC(=O)O (acetic acid) + CC(=O)OCC=NCO: hydrolysis of the C(=O)-O bond; 15; 6; -1.1
- CC(=O)OCC=NCOC(C)=O + ClCl (chlorine) ⇌ CC(=O)OCC=NC(Cl)OC(C)=O + Cl (hydrogen chloride): chlorination of a saturated carbon; -115; -113; 19.8
- CC(=O)OCC=NCS(C)(=O)=O + C (methane) ⇌ CC (ethane) + CS(=O)(=O)CN=CCOC=O: exchange of groups with methane; 46; 41; -7.2
- CC(=O)OCC=NCS(C)(=O)=O + [H][H] (hydrogen) ⇌ CC(=O)OCCNCS(C)(=O)=O: hydrogenation of the C=N bond; -93; -55; 9.7
- CC(=O)OCC=NC[N+](=O)[O-] + O (water) ⇌ CC(=O)O (acetic acid) + O=[N+]([O-])CN=CCO: hydrolysis of the C(=O)-O bond; 1; -6; 1.0
- CC(=O)OCC=NC[N+](=O)[O-] + [H][H] (hydrogen) ⇌ CC(=O)OCCNC[N+](=O)[O-]: hydrogenation of the C=N bond; -123; -84; 14.8
- CC(=O)OCC=NCc1ccccc1 + ClCl (chlorine) ⇌ O=C(CCl)OCC=NCc1ccccc1 + Cl (hydrogen chloride): chlorination of a saturated carbon; -98; -93; 16.3
- CC(=O)OCC=NCc1ccccc1 + O[N+](=O)[O-] (nitric acid) ⇌ CC(=O)OCC=NCc1ccc([N+](=O)[O-])cc1 + O (water): nitration of the aromatic ring with nitric acid; -125; -121; 21.2
- CC(=O)OCN=CCC(C)C + C (methane) ⇌ CC(C)C (isobutane) + CC=NCOC(C)=O: exchange of groups with methane; 13; 4; -0.8
- CC(=O)OCN=CCC(C)C + [H][H] (hydrogen) ⇌ CC(=O)OCNCCC(C)C: hydrogenation of the C=N bond; -95; -58; 10.2
- CC(=O)OCN=CCC(F)(F)F + ClCl (chlorine) ⇌ CC(=O)OC(Cl)N=CCC(F)(F)F + Cl (hydrogen chloride): chlorination of a saturated carbon; -117; -114; 19.9
- CC(=O)OCN=CCC(F)(F)F + O (water) ⇌ CC(=O)O (acetic acid) + OCN=CCC(F)(F)F: hydrolysis of the C(=O)-O bond; 9; 3; -0.5
- CC(=O)OCN=CCC(N)=O + C (methane) ⇌ CCC=NCOC(C)=O + NC=O (formamide): exchange of groups with methane; 43; 30; -5.3
- CC(=O)OCN=CCC(N)=O + [H][H] (hydrogen) ⇌ CC(=O)OCNCCC(N)=O: hydrogenation of the C=N bond; -102; -65; 11.4